# Bonds broken and formed (computed, isolated molecules, 298.15 K, bond dissociation enthalpies in kJ/mol, from a machine-learned potential, ±2 kJ/mol)

NC(=O)c1cccc(C(N)=O)c1 + water (O) → NC(=O)c1cccc(C(=O)O)c1 + ammonia (N)
Broken: C-N in NC(=O)c1cccc(C(N)=O)c1 413, O-H in water (O) 496
Formed: C-O in NC(=O)c1cccc(C(=O)O)c1 460, N-H in ammonia (N) 449
ΔH = 909 - 909 = 0 kJ/mol